A relaxed molecule: computed positions (Å); atoms in no particular order

21
C6H9BO5
C 1.324 1.286 -2.049
O -0.204 0.613 -0.419
O -0.528 -2.646 1.370
H -3.571 0.597 2.334
H -1.186 0.964 1.989
C 2.543 1.498 -1.191
C 0.454 0.187 -1.496
C -0.947 -0.420 0.299
H 0.117 -3.234 1.769
O 2.770 0.900 -0.167
H 3.251 2.257 -1.558
C -1.740 0.295 1.342
B 0.048 -1.492 0.944
H 0.779 2.231 -2.095
H -1.613 -0.919 -0.405
H -3.610 -0.565 0.897
H 1.647 1.028 -3.058
O 1.369 -1.282 1.140
O 0.404 -0.931 -1.938
H 1.738 -0.475 0.759
C -3.045 0.104 1.532

Bonds of each atom but hydrogen, with their lengths:
C1: C6 1.506, C7 1.507, H14 1.092, H17 1.090
O2: C7 1.332, C8 1.461
O3: H9 0.960, B13 1.358
C6: C1 1.506, O10 1.207, H11 1.101
C7: C1 1.507, O2 1.332, O19 1.203
C8: O2 1.461, C12 1.493, B13 1.599, H15 1.090
O10: C6 1.207
C12: H5 1.083, C8 1.493, C21 1.333
B13: O3 1.358, C8 1.599, O18 1.352
O18: B13 1.352, H20 0.966
O19: C7 1.203
C21: H4 1.078, C12 1.333, H16 1.082

Double bonds: C6=O10, C7=O19, C12=C21

SMILES: C=C[C@@H](OC(=O)CC=O)B(O)O

Atoms in the order of the SMILES: C21, C12, C8, O2, C7, O19, C1, C6, O10, B13, O3, O18